A distorted molecule: calculated positions (Å) and forces (eV/Å, ±0.009); atoms in the order of the SMILES, hydrogens last

O/N=C(/O)C[C@@H]1CO1

Energy above the relaxed shape: 0.181 eV

atom x y z Fx Fy Fz
O1 -2.074 -0.328 -0.598 -0.021 0.019 0.098
N2 -1.797 -0.507 0.783 -2.035 0.372 -0.754
C3 -0.585 -0.714 0.972 2.345 -0.235 0.428
O4 -0.178 -0.880 2.257 0.131 0.026 -0.020
C5 0.538 -0.794 -0.038 -0.753 -2.214 0.337
C6 1.262 0.475 -0.196 0.010 0.870 1.971
C7 0.855 1.442 -1.179 -1.527 0.252 -1.590
O8 2.004 0.628 -1.356 1.087 0.012 -0.698
H9 -3.028 -0.221 -0.604 0.036 -0.021 0.084
H10 -0.949 -0.755 2.824 0.010 -0.023 -0.073
H11 0.093 -1.149 -0.978 0.231 0.428 0.147
H12 1.212 -1.622 0.299 -0.353 0.795 -0.131
H13 1.691 0.890 0.738 0.043 -0.417 -0.614
H14 1.010 2.508 -1.101 0.268 -0.002 0.329
H15 0.015 1.175 -1.849 0.528 0.134 0.485